Computed torsional energies of N#Cc1ccc(C[N+](=O)[O-])cc1 (gas phase, the rest relaxed at each angle, atoms numbered as in the SMILES, hydrogens last, machine-learned potential, ±0.1 kcal/mol)

C6-C7-N8-O9 angle (degrees)  relative energy (kcal/mol)
-165                         0.8
-150                         0.7
-135                         0.5
-120                         0.3
-105                         0.1
-90                          0.0
-75                          0.1
-60                          0.3
-45                          0.5
-30                          0.7
-15                          0.8
0                            0.8
15                           0.8
30                           0.7
45                           0.5
60                           0.3
75                           0.1
90                           0.0
105                          0.1
120                          0.3
135                          0.5
150                          0.7
165                          0.8
180                          0.8